## Tautomeric equilibria (computed, gas phase, 298.15 K, ±0.016 eV)

| tautomer A | tautomer B | ΔH (A to B) (eV) | ΔG (A to B) (eV) | B at equilibrium (%) |
| --- | --- | --- | --- | --- |
| CC(CCBr)=[N+]([O-])O | CC(CCBr)[N+](=O)[O-] | -0.467 | -0.438 | >99 |